**Conformers (calculated, gas phase, atoms numbered as in the SMILES, hydrogens last, ±0.1 kcal/mol)**

CS[C@@H]1CC[C@@H]2CC[C@@H]2C1

conformer: shape, energy above the lowest (kcal/mol)
1: C1-S2-C3-C4 -70°, 0.00
2: C1-S2-C3-C4 -170°, 0.00
3: C1-S2-C3-C4 59°, 0.64
4: C1-S2-C3-C4 -71°, 2.11
5: C1-S2-C3-C4 -165°, 2.36

CS[C@@H]1CC[C@@H]2CC[C@H]2C1

1: C1-S2-C3-C4 -163°; S2 on C3 axial; C7 on C6 equatorial; C8 on C9 equatorial, 0.00
2: C1-S2-C3-C4 -73°; S2 on C3 axial; C7 on C6 equatorial; C8 on C9 equatorial, 0.03
3: C1-S2-C3-C4 -72°, 3.09
4: C1-S2-C3-C4 -178°, 3.47
5: C1-S2-C3-C4 35°; S2 on C3 axial; C7 on C6 equatorial; C8 on C9 equatorial, 3.66

CS[C@@H]1CC[C@H]2CC[C@@H]2C1

1: C1-S2-C3-C4 -68°; S2 on C3 equatorial; C7 on C6 equatorial; C8 on C9 equatorial, 0.00
2: C1-S2-C3-C4 -167°; S2 on C3 equatorial; C7 on C6 equatorial; C8 on C9 equatorial, 0.06
3: C1-S2-C3-C4 69°; S2 on C3 equatorial; C7 on C6 equatorial; C8 on C9 equatorial, 0.42
4: C1-S2-C3-C4 -62°, 4.54
5: C1-S2-C3-C4 -164°, 4.83

CS[C@@H]1CC[C@@H]2CCC[C@@H]2S1

1: C1-S2-C3-C4 -169°; S2 on C3 equatorial; C7 on C6 axial; C9 on C10 equatorial, 0.00
2: C1-S2-C3-C4 57°; S2 on C3 equatorial; C7 on C6 axial; C9 on C10 equatorial, 0.50
3: C1-S2-C3-C4 -63°; S2 on C3 axial; C7 on C6 equatorial; C9 on C10 axial, 1.59
4: C1-S2-C3-C4 -77°; S2 on C3 equatorial; C7 on C6 axial; C9 on C10 equatorial, 1.95
5: C1-S2-C3-C4 -166°, 2.55

CS[C@@H]1CC[C@@H]2CCC[C@H]2S1

1: C1-S2-C3-C4 -169°; S2 on C3 axial; C7 on C6 equatorial; C9 on C10 equatorial, 0.00
2: C1-S2-C3-C4 -52°; S2 on C3 axial; C7 on C6 equatorial; C9 on C10 equatorial, 1.74
3: C1-S2-C3-C4 56°, 5.45
4: C1-S2-C3-C4 -178°, 6.28
5: C1-S2-C3-C4 -82°, 6.58

CS[C@@H]1CC[C@H]2CCC[C@@H]2S1

1: C1-S2-C3-C4 -168°; S2 on C3 equatorial; C7 on C6 equatorial; C9 on C10 equatorial, 0.00
2: C1-S2-C3-C4 58°; S2 on C3 equatorial; C7 on C6 equatorial; C9 on C10 equatorial, 0.44
3: C1-S2-C3-C4 -77°; S2 on C3 equatorial; C7 on C6 equatorial; C9 on C10 equatorial, 1.86
4: C1-S2-C3-C4 -174°, 3.69
5: C1-S2-C3-C4 -63°, 4.52